Tautomeric equilibria (calculated, gas phase, 298.15 K, ±0.3 kcal/mol)

tautomer A: tautomer B, ΔH (A to B) (kcal/mol), ΔG (A to B) (kcal/mol)
CNN=C[N+](=O)[O-]: CN=NC[N+](=O)[O-], 1.3, 0.7
CNN=C=[N+]([O-])O: CN=NC[N+](=O)[O-], -37.3, -37.1
CN=NC=[N+]([O-])O: CN=NC[N+](=O)[O-], -6.1, -7.5